Computed isomers (isolated molecules, 298.15 K):

C8H13ClF3NO3 (±1.1 kJ/mol):

isomer	ΔH relative to the lowest isomer listed (kJ/mol)
CO[C@]1([C@H](CN)CO)C[C@]1(Cl)OC(F)(F)F	0.0
CO[C@]1([C@H](CN)CO)C[C@@]1(Cl)OC(F)(F)F	6.1
CO[C@]1([C@@H](CN)CO)C[C@@]1(Cl)OC(F)(F)F	12.8
CO[C@]1([C@@H](CN)CO)C[C@]1(Cl)OC(F)(F)F	13.5

C15H14F2N4O2 (±4 kJ/mol):

isomer	ΔH relative to the lowest isomer listed (kJ/mol)
CC(=O)N(C(=O)c1cnc(F)c2cnc(F)nc12)C1CCCC1	0.0
CC/C(=N\O)c1ncnc2cc(C(F)(F)C#N)cc(CCO)c12	273.4
C=C[C@]1(Oc2cc3nc(F)ncc3nc2F)CC[C@@H](/C=N\O)C1	277.0

C8H14S2 (±1.9 kJ/mol):

isomer	ΔH relative to the lowest isomer listed (kJ/mol)
C1CC[C@H]2CSS[C@@H]2CC1	0.0
C1CC[C@H]2CCS[C@H]2SC1	3.7
C1C[C@H]2CCSCS[C@@H]2C1	21.8